## Calculated electron affinities of radicals (isolated molecules, 298.15 K, machine-learned potential, ±2 kJ/mol)

radical	anion	electron affinity (kJ/mol)
CC(=O)O[CH]C(=O)N(C)CF	CC(=O)O[CH-]C(=O)N(C)CF	184.9
[CH2]C(=O)OCC(=O)N(C)CF	[CH2-]C(=O)OCC(=O)N(C)CF	213.4
[CH2]S(=O)(=O)c1ccc(F)s1	[CH2-]S(=O)(=O)c1ccc(F)s1	248.0